Heats of reaction (calculated, gas phase, 298.15 K, ±0.6 kcal/mol)

| reaction | type | ΔH (kcal/mol) | ΔG (kcal/mol) | log10 K |
| --- | --- | --- | --- | --- |
| CC(O)(Cl)OC(F)(F)F + Cl -> CC(O)OC(F)(F)F + ClCl | reverse of the chlorination of a saturated carbon | 28.1 | 26.9 | -19.7 |
| OC(CCl)OC(F)(F)F + Cl -> CC(O)OC(F)(F)F + ClCl | reverse of the chlorination of a saturated carbon | 25.2 | 24.5 | -18.0 |
| CC + OCOC(F)(F)F -> CC(O)OC(F)(F)F + C | reverse of the exchange of groups with methane | -9.1 | -8.1 | 5.9 |
| C=COC(F)(F)F + O -> CC(O)OC(F)(F)F | reverse of the loss of water | -19.4 | -7.7 | 5.7 |
| CC(=O)OC(F)(F)F + [H][H] -> CC(O)OC(F)(F)F | reverse of the loss of hydrogen from the alcohol | -9.7 | -0.6 | 0.4 |